Computed positions (Å), relaxed molecules. Atoms in the order of the SMILES, hydrogens last

C=C[C@@H](C#CC)S/C=C/CC#N

Bonds of each atom but hydrogen, with their lengths:
C1: C2 1.330, H13 1.082, H14 1.080
C2: C1 1.330, C3 1.503, H15 1.083
C3: C2 1.503, C4 1.455, S7 1.847, H16 1.092
C4: C3 1.455, C5 1.207
C5: C4 1.207, C6 1.459
C6: C5 1.459, H17 1.088, H18 1.090, H19 1.088
S7: C3 1.847, C8 1.745
C8: S7 1.745, C9 1.333, H20 1.085
C9: C8 1.333, C10 1.506, H21 1.083
C10: C9 1.506, C11 1.463, H22 1.090, H23 1.093
C11: C10 1.463, N12 1.155
N12: C11 1.155

C1: at (1.385, 1.076, -2.088)
C2: at (2.211, 0.820, -1.077)
C3: at (1.883, 1.027, 0.375)
C4: at (0.618, 1.706, 0.610)
C5: at (-0.481, 2.181, 0.760)
C6: at (-1.816, 2.740, 0.947)
S7: at (1.924, -0.598, 1.251)
C8: at (0.440, -1.276, 0.633)
C9: at (0.236, -2.582, 0.459)
C10: at (-1.090, -3.165, 0.046)
C11: at (-2.117, -2.145, -0.169)
N12: at (-2.904, -1.315, -0.327)
H13: at (0.400, 1.489, -1.916)
H14: at (1.684, 0.877, -3.107)
H15: at (3.192, 0.399, -1.260)
H16: at (2.696, 1.570, 0.861)
H17: at (-1.993, 2.968, 1.996)
H18: at (-2.571, 2.026, 0.617)
H19: at (-1.935, 3.656, 0.373)
H20: at (-0.354, -0.557, 0.460)
H21: at (1.031, -3.298, 0.624)
H22: at (-0.982, -3.740, -0.874)
H23: at (-1.457, -3.858, 0.807)

O=C[C@@H]1COC(=O)C1

Bonds of each atom but hydrogen, with their lengths:
O1: C2 1.203
C2: O1 1.203, C3 1.514, H9 1.105
C3: C2 1.514, C4 1.532, C8 1.518, H10 1.093
C4: C3 1.532, O5 1.428, H11 1.090, H12 1.088
O5: C4 1.428, C6 1.365
C6: O5 1.365, O7 1.193, C8 1.516
O7: C6 1.193
C8: C3 1.518, C6 1.516, H13 1.089, H14 1.086

O1: at (0.752, -1.016, -2.111)
C2: at (0.360, -1.374, -1.031)
C3: at (0.457, -0.544, 0.232)
C4: at (-0.919, -0.420, 0.895)
O5: at (-1.502, 0.762, 0.345)
C6: at (-0.536, 1.589, -0.150)
O7: at (-0.788, 2.673, -0.579)
C8: at (0.813, 0.904, -0.050)
H9: at (-0.108, -2.366, -0.899)
H10: at (1.157, -1.053, 0.899)
H11: at (-0.835, -0.303, 1.975)
H12: at (-1.583, -1.254, 0.678)
H13: at (1.368, 1.362, 0.768)
H14: at (1.366, 1.041, -0.974)

COP(=O)(OC)Oc1cccc(CS)c1

Bonds of each atom but hydrogen, with their lengths:
C1: O2 1.436, H16 1.087, H17 1.084, H18 1.088
O2: C1 1.436, P3 1.566
P3: O2 1.566, O4 1.459, O5 1.569, O7 1.582
O4: P3 1.459
O5: P3 1.569, C6 1.434
C6: O5 1.434, H19 1.084, H20 1.088, H21 1.088
O7: P3 1.582, C8 1.394
C8: O7 1.394, C9 1.386, C15 1.387
C9: C8 1.386, C10 1.390, H22 1.080
C10: C9 1.390, C11 1.390, H23 1.080
C11: C10 1.390, C12 1.393, H24 1.081
C12: C11 1.393, C13 1.499, C15 1.392
C13: C12 1.499, S14 1.822, H25 1.090, H26 1.087
S14: C13 1.822, H27 1.338
C15: C8 1.387, C12 1.392, H28 1.082

C1: at (3.426, -1.014, 0.833)
O2: at (2.041, -1.394, 0.822)
P3: at (1.010, -0.475, 1.560)
O4: at (1.211, 0.963, 1.419)
O5: at (1.034, -1.019, 3.031)
C6: at (0.376, -0.255, 4.051)
O7: at (-0.372, -1.038, 1.034)
C8: at (-0.822, -0.723, -0.247)
C9: at (-0.962, -1.759, -1.157)
C10: at (-1.457, -1.468, -2.423)
C11: at (-1.795, -0.164, -2.764)
C12: at (-1.650, 0.868, -1.839)
C13: at (-1.981, 2.284, -2.201)
S14: at (-0.614, 3.136, -3.053)
C15: at (-1.163, 0.583, -0.566)
H16: at (3.842, -1.162, 1.826)
H17: at (3.925, -1.663, 0.123)
H18: at (3.530, 0.027, 0.535)
H19: at (0.678, -0.686, 4.999)
H20: at (-0.703, -0.334, 3.936)
H21: at (0.682, 0.787, 3.993)
H22: at (-0.687, -2.762, -0.866)
H23: at (-1.575, -2.262, -3.146)
H24: at (-2.167, 0.057, -3.755)
H25: at (-2.809, 2.320, -2.909)
H26: at (-2.264, 2.855, -1.321)
H27: at (0.293, 2.942, -2.088)
H28: at (-1.026, 1.363, 0.171)

CN(/C=C\CCl)CS

Bonds of each atom but hydrogen, with their lengths:
C1: N2 1.448, H9 1.086, H10 1.094, H11 1.090
N2: C1 1.448, C3 1.379, C7 1.433
C3: N2 1.379, C4 1.348, H12 1.084
C4: C3 1.348, C5 1.482, H13 1.082
C5: C4 1.482, Cl6 1.817, H14 1.084, H15 1.082
Cl6: C5 1.817
C7: N2 1.433, S8 1.837, H16 1.087, H17 1.087
S8: C7 1.837, H18 1.337

C1: at (1.271, -0.796, 0.081)
N2: at (0.169, -0.437, -0.787)
C3: at (-0.622, 0.664, -0.536)
C4: at (-0.549, 1.632, 0.399)
C5: at (0.382, 1.773, 1.544)
Cl6: at (1.876, 2.708, 1.104)
C7: at (-0.482, -1.534, -1.439)
S8: at (-1.471, -2.635, -0.350)
H9: at (1.892, 0.076, 0.266)
H10: at (0.934, -1.225, 1.029)
H11: at (1.878, -1.543, -0.430)
H12: at (-1.415, 0.763, -1.268)
H13: at (-1.249, 2.446, 0.264)
H14: at (-0.075, 2.345, 2.344)
H15: at (0.736, 0.832, 1.944)
H16: at (-1.129, -1.155, -2.226)
H17: at (0.263, -2.190, -1.883)
H18: at (-2.407, -1.725, -0.059)

CC(=O)C[C@@H](O)/C=C/C(=O)C(C)C

Bonds of each atom but hydrogen, with their lengths:
C1: C2 1.501, H14 1.091, H15 1.091, H16 1.085
C2: C1 1.501, O3 1.216, C4 1.515
O3: C2 1.216
C4: C2 1.515, C5 1.533, H17 1.094, H18 1.092
C5: C4 1.533, O6 1.407, C7 1.501, H19 1.093
O6: C5 1.407, H20 0.966
C7: C5 1.501, C8 1.333, H21 1.087
C8: C7 1.333, C9 1.489, H22 1.083
C9: C8 1.489, O10 1.215, C11 1.516
O10: C9 1.215
C11: C9 1.516, C12 1.532, C13 1.518, H23 1.094
C12: C11 1.532, H24 1.089, H25 1.091, H26 1.089
C13: C11 1.518, H27 1.088, H28 1.089, H29 1.089

C1: at (-2.152, 1.481, -3.305)
C2: at (-2.264, 0.527, -2.151)
O3: at (-1.907, -0.632, -2.244)
C4: at (-2.856, 1.070, -0.866)
C5: at (-2.330, 0.369, 0.392)
O6: at (-2.640, -1.003, 0.389)
C7: at (-0.868, 0.657, 0.571)
C8: at (0.084, -0.270, 0.683)
C9: at (1.514, 0.116, 0.832)
O10: at (1.872, 1.277, 0.812)
C11: at (2.490, -1.026, 1.033)
C12: at (2.276, -1.612, 2.432)
C13: at (3.928, -0.582, 0.831)
H14: at (-3.092, 2.016, -3.446)
H15: at (-1.391, 2.227, -3.073)
H16: at (-1.879, 0.947, -4.209)
H17: at (-3.938, 0.923, -0.927)
H18: at (-2.682, 2.146, -0.807)
H19: at (-2.858, 0.797, 1.248)
H20: at (-2.356, -1.335, -0.472)
H21: at (-0.572, 1.702, 0.608)
H22: at (-0.171, -1.322, 0.664)
H23: at (2.230, -1.796, 0.300)
H24: at (2.924, -2.475, 2.579)
H25: at (2.522, -0.868, 3.191)
H26: at (1.246, -1.930, 2.590)
H27: at (4.192, 0.187, 1.554)
H28: at (4.603, -1.427, 0.958)
H29: at (4.075, -0.164, -0.164)

CS(=O)(=O)/C=C\COO

Bonds of each atom but hydrogen, with their lengths:
C1: S2 1.762, H10 1.089, H11 1.087, H12 1.084
S2: C1 1.762, O3 1.441, O4 1.432, C5 1.767
O3: S2 1.441
O4: S2 1.432
C5: S2 1.767, C6 1.334, H13 1.082
C6: C5 1.334, C7 1.497, H14 1.086
C7: C6 1.497, O8 1.403, H15 1.092, H16 1.094
O8: C7 1.403, O9 1.448
O9: O8 1.448, H17 0.975

C1: at (-0.301, 1.335, 1.499)
S2: at (0.937, 0.099, 1.289)
O3: at (1.954, 0.619, 0.411)
O4: at (1.324, -0.355, 2.591)
C5: at (0.137, -1.290, 0.545)
C6: at (-0.558, -1.389, -0.589)
C7: at (-0.931, -0.366, -1.617)
O8: at (-0.225, 0.846, -1.571)
O9: at (1.074, 0.582, -2.153)
H10: at (0.187, 2.128, 2.063)
H11: at (-1.117, 0.910, 2.077)
H12: at (-0.623, 1.693, 0.528)
H13: at (0.286, -2.160, 1.170)
H14: at (-0.950, -2.378, -0.806)
H15: at (-0.834, -0.808, -2.611)
H16: at (-1.980, -0.088, -1.478)
H17: at (1.619, 0.623, -1.345)

COC(CSC)(OC)c1cccs1

Bonds of each atom but hydrogen, with their lengths:
C1: O2 1.420, H14 1.090, H15 1.086, H16 1.091
O2: C1 1.420, C3 1.413
C3: O2 1.413, C4 1.536, O7 1.401, C9 1.503
C4: C3 1.536, S5 1.802, H17 1.090, H18 1.089
S5: C4 1.802, C6 1.802
C6: S5 1.802, H19 1.087, H20 1.088, H21 1.088
O7: C3 1.401, C8 1.421
C8: O7 1.421, H22 1.086, H23 1.090, H24 1.090
C9: C3 1.503, C10 1.367, S13 1.718
C10: C9 1.367, C11 1.422, H25 1.079
C11: C10 1.422, C12 1.367, H26 1.079
C12: C11 1.367, S13 1.711, H27 1.076
S13: C9 1.718, C12 1.711

C1: at (2.288, -1.985, -0.684)
O2: at (0.989, -1.676, -0.202)
C3: at (0.559, -0.348, -0.423)
C4: at (1.561, 0.645, 0.184)
S5: at (1.047, 2.371, 0.240)
C6: at (0.321, 2.438, 1.888)
O7: at (0.508, -0.036, -1.788)
C8: at (-0.262, -0.933, -2.577)
C9: at (-0.795, -0.259, 0.224)
C10: at (-1.811, 0.599, -0.092)
C11: at (-2.908, 0.500, 0.807)
C12: at (-2.691, -0.427, 1.788)
S13: at (-1.172, -1.195, 1.614)
H14: at (2.441, -1.591, -1.689)
H15: at (2.351, -3.069, -0.706)
H16: at (3.064, -1.598, -0.022)
H17: at (1.807, 0.318, 1.194)
H18: at (2.466, 0.619, -0.422)
H19: at (0.029, 3.472, 2.056)
H20: at (-0.559, 1.803, 1.964)
H21: at (1.055, 2.153, 2.639)
H22: at (-0.290, -0.504, -3.574)
H23: at (0.200, -1.920, -2.615)
H24: at (-1.277, -1.032, -2.192)
H25: at (-1.754, 1.284, -0.924)
H26: at (-3.812, 1.083, 0.728)
H27: at (-3.355, -0.716, 2.584)

CC#C/C=C\c1ccco1

Bonds of each atom but hydrogen, with their lengths:
C1: C2 1.459, H11 1.088, H12 1.088, H13 1.089
C2: C1 1.459, C3 1.210
C3: C2 1.210, C4 1.420
C4: C3 1.420, C5 1.349, H14 1.081
C5: C4 1.349, C6 1.440, H15 1.081
C6: C5 1.440, C7 1.367, O10 1.369
C7: C6 1.367, C8 1.427, H16 1.073
C8: C7 1.427, C9 1.357, H17 1.076
C9: C8 1.357, O10 1.354, H18 1.074
O10: C6 1.369, C9 1.354

C1: at (-0.524, 2.258, 2.668)
C2: at (-0.953, 1.719, 1.382)
C3: at (-1.295, 1.260, 0.316)
C4: at (-1.720, 0.744, -0.937)
C5: at (-1.096, -0.233, -1.626)
C6: at (0.101, -0.933, -1.239)
C7: at (0.957, -0.886, -0.174)
C8: at (1.961, -1.869, -0.421)
C9: at (1.646, -2.441, -1.610)
O10: at (0.521, -1.889, -2.124)
H11: at (0.446, 1.855, 2.950)
H12: at (-0.443, 3.342, 2.623)
H13: at (-1.239, 2.003, 3.449)
H14: at (-2.616, 1.175, -1.360)
H15: at (-1.518, -0.543, -2.572)
H16: at (0.870, -0.229, 0.670)
H17: at (2.803, -2.117, 0.201)
H18: at (2.100, -3.217, -2.197)